## Conformers (computed, gas phase, atoms numbered as in the SMILES, hydrogens last, ±0.4 kJ/mol)

### COC(=O)c1cnc(C(C)C)nc1

conformer	shape	energy above the lowest (kJ/mol)
1	C1-O2-C3-O4 0°; O2-C3-C5-C6 1°; N7-C8-C9-C10 -125°	0.00
2	C1-O2-C3-O4 0°; O2-C3-C5-C6 -180°; N7-C8-C9-C10 -118°	0.06
3	C1-O2-C3-O4 0°; O2-C3-C5-C6 -180°; N7-C8-C9-C10 73°	0.18
4	C1-O2-C3-O4 0°; O2-C3-C5-C6 179°; N7-C8-C9-C10 -129°	0.19

### COC(=O)c1cnc(C2CC2)nc1

conformer	shape	energy above the lowest (kJ/mol)
1	C1-O2-C3-O4 0°; O2-C3-C5-C6 -180°; N7-C8-C9-C10 35°	0.00
2	C1-O2-C3-O4 0°; O2-C3-C5-C6 180°; N7-C8-C9-C10 147°	0.22

### COC(=O)c1cnc(CO)nc1

conformer	shape	energy above the lowest (kJ/mol)
1	C1-O2-C3-O4 0°; O2-C3-C5-C6 180°; N7-C8-C9-O10 -180°; C8-C9-O10-H19 0°; hydrogen bond O10-H···N11 2.03 Å	0.00
2	C1-O2-C3-O4 0°; O2-C3-C5-C6 179°; N7-C8-C9-O10 0°; C8-C9-O10-H19 0°; hydrogen bond O10-H···N7 2.02 Å	0.05
3	C1-O2-C3-O4 0°; O2-C3-C5-C6 -3°; N7-C8-C9-O10 179°; C8-C9-O10-H19 1°; hydrogen bond O10-H···N11 2.03 Å	4.62
4	C1-O2-C3-O4 0°; O2-C3-C5-C6 1°; N7-C8-C9-O10 -88°; C8-C9-O10-H19 -179°	21.85
5	C1-O2-C3-O4 -1°; O2-C3-C5-C6 -2°; N7-C8-C9-O10 -76°; C8-C9-O10-H19 168°	22.10

### COC(=O)c1cnc(Cc2ccccc2)nc1

conformer	shape	energy above the lowest (kJ/mol)
1	C1-O2-C3-O4 1°; O2-C3-C5-C6 0°; N7-C8-C9-C10 -88°; C8-C9-C10-C11 90°	0.00
2	C1-O2-C3-O4 0°; O2-C3-C5-C6 179°; N7-C8-C9-C10 89°; C8-C9-C10-C11 -91°	0.02
3	C1-O2-C3-O4 0°; O2-C3-C5-C6 -2°; N7-C8-C9-C10 87°; C8-C9-C10-C11 93°	0.08
4	C1-O2-C3-O4 -1°; O2-C3-C5-C6 0°; N7-C8-C9-C10 -89°; C8-C9-C10-C11 -79°	0.14
5	C1-O2-C3-O4 0°; O2-C3-C5-C6 -1°; N7-C8-C9-C10 -93°; C8-C9-C10-C11 79°	0.27